Conformers, calculated (isolated molecules, atoms numbered as in the SMILES, hydrogens last, ±0.1 kcal/mol)

**OCc1cccc(CCCc2ccccc2)c1**

{"conformer": "1", "shape": "H18-O1-C2-C3 51°; O1-C2-C3-C4 58°; C6-C7-C8-C9 -120°; C7-C8-C9-C10 57°; C8-C9-C10-C11 -85°", "relative_energy_kcal_per_mol": 0.00}
{"conformer": "2", "shape": "H18-O1-C2-C3 -58°; O1-C2-C3-C4 113°; C6-C7-C8-C9 -69°; C7-C8-C9-C10 -61°; C8-C9-C10-C11 -62°", "relative_energy_kcal_per_mol": 0.66}
{"conformer": "3", "shape": "H18-O1-C2-C3 -52°; O1-C2-C3-C4 113°; C6-C7-C8-C9 -117°; C7-C8-C9-C10 61°; C8-C9-C10-C11 62°", "relative_energy_kcal_per_mol": 1.24}

**CC(=O)N[C@H](N)C(=O)OCCl**

{"conformer": "1", "shape": "C1-C2-N4-C5 178°; C2-N4-C5-N6 174°; N4-C5-N6-H17 161°; N4-C5-C7-O8 48°; C5-C7-O9-C10 -174°", "relative_energy_kcal_per_mol": 0.00}
{"conformer": "2", "shape": "C1-C2-N4-C5 177°; C2-N4-C5-N6 -137°; N4-C5-N6-H17 -153°; N4-C5-C7-O8 144°; C5-C7-O9-C10 -178°", "relative_energy_kcal_per_mol": 0.68}
{"conformer": "3", "shape": "C1-C2-N4-C5 -180°; C2-N4-C5-N6 72°; N4-C5-N6-H17 176°; N4-C5-C7-O8 -44°; C5-C7-O9-C10 177°", "relative_energy_kcal_per_mol": 0.98}
{"conformer": "4", "shape": "C1-C2-N4-C5 171°; C2-N4-C5-N6 71°; N4-C5-N6-H17 -62°; N4-C5-C7-O8 -39°; C5-C7-O9-C10 179°", "relative_energy_kcal_per_mol": 1.30}

**C#CN(C(=O)c1nnns1)c1cn[nH]c1/N=C/c1cccnn1**

{"conformer": "1", "shape": "C2-N3-C4-O5 -176°; N3-C4-C6-N7 63°; C2-N3-C11-C12 -58°; N14-C15-N16-C17 166°; N16-C17-C18-C19 2°", "relative_energy_kcal_per_mol": 0.00}
{"conformer": "2", "shape": "C2-N3-C4-O5 -6°; N3-C4-C6-N7 -32°; C2-N3-C11-C12 -57°; N14-C15-N16-C17 -16°; N16-C17-C18-C19 -1°", "relative_energy_kcal_per_mol": 0.11}
{"conformer": "3", "shape": "C2-N3-C4-O5 167°; N3-C4-C6-N7 -28°; C2-N3-C11-C12 -41°; N14-C15-N16-C17 166°; N16-C17-C18-C19 -2°", "relative_energy_kcal_per_mol": 0.48}
{"conformer": "4", "shape": "C2-N3-C4-O5 -3°; N3-C4-C6-N7 135°; C2-N3-C11-C12 -59°; N14-C15-N16-C17 14°; N16-C17-C18-C19 6°", "relative_energy_kcal_per_mol": 1.16}

**C#CN(C(=O)c1nnns1)c1cn[nH]c1/N=C\c1cccnn1**

{"conformer": "1", "shape": "C2-N3-C4-O5 -6°; N3-C4-C6-N7 -33°; C2-N3-C11-C12 -53°; N14-C15-N16-C17 -6°; N16-C17-C18-C19 -173°; hydrogen bond N14-H···N23 1.88 Å", "relative_energy_kcal_per_mol": 0.00}
{"conformer": "2", "shape": "C2-N3-C4-O5 -5°; N3-C4-C6-N7 -36°; C2-N3-C11-C12 -50°; N14-C15-N16-C17 -27°; N16-C17-C18-C19 -146°; hydrogen bond N14-H···N23 1.93 Å", "relative_energy_kcal_per_mol": 0.09}
{"conformer": "3", "shape": "C2-N3-C4-O5 -176°; N3-C4-C6-N7 -23°; C2-N3-C11-C12 43°; N14-C15-N16-C17 -151°; N16-C17-C18-C19 44°", "relative_energy_kcal_per_mol": 1.68}
{"conformer": "4", "shape": "C2-N3-C4-O5 177°; N3-C4-C6-N7 -89°; C2-N3-C11-C12 -39°; N14-C15-N16-C17 152°; N16-C17-C18-C19 166°", "relative_energy_kcal_per_mol": 2.87}

**N[C@](O)(CCc1ccccc1)C(F)(F)F**

{"conformer": "1", "shape": "H16-N1-C2-O3 67°; N1-C2-O3-H18 -169°; N1-C2-C4-C5 -175°; C2-C4-C5-C6 -64°; C4-C5-C6-C7 -65°", "relative_energy_kcal_per_mol": 0.00}
{"conformer": "2", "shape": "H16-N1-C2-O3 72°; N1-C2-O3-H18 173°; N1-C2-C4-C5 77°; C2-C4-C5-C6 -67°; C4-C5-C6-C7 -68°", "relative_energy_kcal_per_mol": 0.12}
{"conformer": "3", "shape": "H16-N1-C2-O3 -68°; N1-C2-O3-H18 -36°; N1-C2-C4-C5 66°; C2-C4-C5-C6 -177°; C4-C5-C6-C7 102°", "relative_energy_kcal_per_mol": 0.47}
{"conformer": "4", "shape": "H16-N1-C2-O3 58°; N1-C2-O3-H18 55°; N1-C2-C4-C5 61°; C2-C4-C5-C6 176°; C4-C5-C6-C7 90°", "relative_energy_kcal_per_mol": 0.59}
{"conformer": "5", "shape": "H16-N1-C2-O3 -176°; N1-C2-O3-H18 43°; N1-C2-C4-C5 -65°; C2-C4-C5-C6 65°; C4-C5-C6-C7 -117°", "relative_energy_kcal_per_mol": 0.66}

**NCCC(=O)Nc1cccc(O)c1**

{"conformer": "1", "shape": "H14-N1-C2-C3 -70°; N1-C2-C3-C4 -71°; C2-C3-C4-O5 -143°; C3-C4-N6-C7 179°; C4-N6-C7-C8 -178°; hydrogen bond N6-H···N1 1.98 Å", "relative_energy_kcal_per_mol": 0.00}
{"conformer": "2", "shape": "H14-N1-C2-C3 -171°; N1-C2-C3-C4 71°; C2-C3-C4-O5 141°; C3-C4-N6-C7 -179°; C4-N6-C7-C8 -2°; hydrogen bond N6-H···N1 1.98 Å", "relative_energy_kcal_per_mol": 0.94}
{"conformer": "3", "shape": "H14-N1-C2-C3 -174°; N1-C2-C3-C4 71°; C2-C3-C4-O5 143°; C3-C4-N6-C7 -179°; C4-N6-C7-C8 179°; hydrogen bond N6-H···N1 1.98 Å", "relative_energy_kcal_per_mol": 1.08}
{"conformer": "4", "shape": "H14-N1-C2-C3 -85°; N1-C2-C3-C4 64°; C2-C3-C4-O5 97°; C3-C4-N6-C7 175°; C4-N6-C7-C8 -174°", "relative_energy_kcal_per_mol": 2.19}
{"conformer": "5", "shape": "H14-N1-C2-C3 -74°; N1-C2-C3-C4 65°; C2-C3-C4-O5 10°; C3-C4-N6-C7 -178°; C4-N6-C7-C8 -2°", "relative_energy_kcal_per_mol": 2.79}